Conformers of C[C@H]([C@@H]1C[C@H](C(N)=O)C1)[C@H]1NCC[C@H]1[Si](C)(C)C (calculated, gas phase, atoms numbered as in the SMILES, hydrogens last, ±0.4 kJ/mol)

conformer: shape | energy above the lowest (kJ/mol)
1: C1-C2-C3-C4 -86°; C4-C5-C6-N7 -53°; C5-C6-N7-H27 -4°; C1-C2-C10-N11 176°; C13-C14-Si15-C16 -51°; hydrogen bond N7-H···N11 2.08 Å | 0.00
2: C1-C2-C3-C4 161°; C4-C5-C6-N7 125°; C5-C6-N7-H27 -176°; C1-C2-C10-N11 171°; C13-C14-Si15-C16 -54° | 3.49
3: C1-C2-C3-C4 43°; C4-C5-C6-N7 128°; C5-C6-N7-H27 -180°; C1-C2-C10-N11 174°; C13-C14-Si15-C16 -174° | 9.13
4: C1-C2-C3-C4 44°; C4-C5-C6-N7 126°; C5-C6-N7-H27 -177°; C1-C2-C10-N11 178°; C13-C14-Si15-C16 -52° | 9.18
5: C1-C2-C3-C4 -84°; C4-C5-C6-N7 -147°; C5-C6-N7-H27 173°; C1-C2-C10-N11 177°; C13-C14-Si15-C16 -174° | 16.48